Bond strengths, calculated (gas phase, 298.15 K, ±0.5 kcal/mol):

CC(=O)COC(=O)C[N+](=O)[O-]

bond  radicals formed                                      bond dissociation enthalpy (kcal/mol)
C-H   CC(=O)COC(=O)[CH][N+](=O)[O-] + hydrogen atom, [H]   99.8
C-O   CC(=O)C[O] + O=[C]C[N+](=O)[O-]                      99.5
C-H   [CH2]C(=O)COC(=O)C[N+](=O)[O-] + hydrogen atom, [H]  96.5
C-H   CC(=O)[CH]OC(=O)C[N+](=O)[O-] + hydrogen atom, [H]   92.7
C-C   CC(=O)CO[C]=O + [CH2][N+](=O)[O-]                    89.7
C-C   methyl radical, [CH3] + O=[C]COC(=O)C[N+](=O)[O-]    86.6
C-O   [CH2]C(C)=O + [O]C(=O)C[N+](=O)[O-]                  85.7
C-C   acetyl radical, C[C]=O + [CH2]OC(=O)C[N+](=O)[O-]    82.7
C-N   [CH2]C(=O)OCC(C)=O + O=[N+][O-]                      51.9

CC(=O)NCC(=O)OCC(=O)O

bond  radicals formed                                 bond dissociation enthalpy (kcal/mol)
O-H   CC(=O)NCC(=O)OCC([O])=O + hydrogen atom, [H]    112.0
N-H   CC(=O)[N]CC(=O)OCC(=O)O + hydrogen atom, [H]    110.1
C-O   CC(=O)NCC(=O)OC[C]=O + hydroxyl radical, [OH]   109.5
C-O   CC(=O)NC[C]=O + [O]CC(=O)O                      102.4
C-H   [CH2]C(=O)NCC(=O)OCC(=O)O + hydrogen atom, [H]  98.6
C-N   acetyl radical, C[C]=O + [NH]CC(=O)OCC(=O)O     96.7
C-H   CC(=O)NCC(=O)O[CH]C(=O)O + hydrogen atom, [H]   94.0
C-N   CC([NH])=O + [CH2]C(=O)OCC(=O)O                 92.0
C-C   [CH2]OC(=O)CNC(C)=O + O=[C]O                    90.0
C-C   methyl radical, [CH3] + O=[C]NCC(=O)OCC(=O)O    89.3
C-C   [CH2]NC(C)=O + O=[C]OCC(=O)O                    89.0
C-O   CC(=O)NCC([O])=O + [CH2]C(=O)O                  84.8
C-H   CC(=O)N[CH]C(=O)OCC(=O)O + hydrogen atom, [H]   84.1